A distorted molecule, computed positions (Å) and forces (eV/Å, ±0.009). Atoms in the order of the SMILES, hydrogens last

C[S@](=O)/C=C/[C@H](O)CCO

Energy above the relaxed shape: 4.167 eV

22
positions, forces
C -3.112 1.619 -1.655 1.876 1.363 2.634
S -2.739 0.342 -0.316 1.000 -0.790 -4.268
O -2.970 0.995 0.933 -0.110 1.382 2.446
C -0.949 0.377 -0.779 -1.845 -0.561 2.198
C -0.128 0.626 0.225 2.853 0.265 -1.353
C 1.418 0.544 0.141 -1.078 -1.708 -1.723
O 1.735 0.134 -1.241 -0.346 -5.187 2.030
C 2.008 -0.385 1.309 1.489 3.552 -1.916
C 1.359 -1.772 1.296 5.506 3.829 4.037
O 1.685 -2.227 0.106 -2.207 -8.237 -2.737
H -2.367 2.514 -1.233 -2.264 -2.040 -1.593
H -2.940 1.280 -2.661 0.581 -0.132 -0.232
H -4.164 1.814 -1.542 -0.313 0.516 0.182
H -0.742 -0.173 -1.642 0.532 -0.248 -1.474
H -0.508 0.971 1.115 -1.074 0.806 2.058
H 1.942 1.464 0.082 -0.085 1.298 1.099
H 1.650 -0.971 -1.075 0.431 4.237 -1.296
H 3.141 -0.446 0.943 -2.148 -0.049 1.438
H 1.851 0.383 2.175 0.527 -2.164 -0.813
H 1.859 -2.227 2.163 -0.690 -0.849 -0.218
H 0.411 -1.571 1.383 -5.519 0.247 1.038
H 1.091 -3.310 0.223 2.882 4.469 -1.541

Bond to hydrogen, length, relaxed length, force on H away from its neighbour:
C1–H11 1.239 1.088 -3.379
C1–H12 1.075 1.089 0.352
C1–H13 1.076 1.088 0.419
C4–H14 1.044 1.082 1.454
C5–H15 1.027 1.086 2.451
C6–H16 1.060 1.093 1.023
O7–H17 1.121 0.965 -4.403
C8–H18 1.192 1.092 -2.480
C8–H19 1.168 1.092 -2.096
C9–H20 1.099 1.091 -0.134
C9–H21 0.973 1.093 5.521
O10–H22 1.241 0.958 -5.426